Computed proton affinities (gas phase, 298.15 K, ±2 kJ/mol):

COOC[SiH3]:

ion formed: atom | proton affinity (kJ/mol)
- CO[OH+]C[SiH3]: O | 766

CN(C)C(O)CC(=O)CCl:

- C[NH+](C)C(O)CC(=O)CCl: N | 961

C=COC(C=CSC)c1ccc(C)cc1:

- C=COC(C=C[SH+]C)c1ccc(C)cc1: S | 847

CS(=O)(=O)c1ccc(Cc2ccccc2)nc1:

- CS(=O)(=O)c1ccc(Cc2ccccc2)[nH+]c1: N | 937
- CS(=O)(=[OH+])c1ccc(Cc2ccccc2)nc1: O | 821

CP(C)c1ncccc1C(F)(F)F:

- C[PH+](C)c1ncccc1C(F)(F)F: P | 954
- CP(C)c1[nH+]cccc1C(F)(F)F: N | 923

C=CN(C)CCCO:

- C=C[NH+](C)CCCO: N | 965

C=CCC(=O)Nc1cccc(N)c1:

- C=CCC(=[OH+])Nc1cccc(N)c1: O | 912
- C=CCC(=O)Nc1cccc([NH3+])c1: N | 900